Tautomeric equilibria (computed, isolated molecules, 298.15 K, ±0.3 kcal/mol):

tautomer A: tautomer B | ΔH (A to B) (kcal/mol) | ΔG (A to B) (kcal/mol) | B at equilibrium (%)
- O=CC(=O)CF: O=CC(O)=CF | -0.6 | 0.2 | 40
- O=CCB(O)O: OC=CB(O)O | 4.7 | 5.4 | <1
- O=CCBr: OC=CBr | 5.3 | 6.0 | <1
- O=CCC(=O)Br: O=C(Br)C=CO | -3.7 | -2.1 | 97
- O=CCC(=O)Br: O=CC=C(O)Br | 4.0 | 6.0 | <1
- O=CCC(=O)C(=O)O: O=C(O)C(=O)C=CO | -5.5 | -4.1 | >99
- O=CCC(=O)C(=O)O: O=CC=C(O)C(=O)O | -3.6 | -2.2 | 98
- O=CCC(=O)CF: OC=CC(O)=CF | 10.8 | 11.8 | <1
- O=CCC(=O)CF: O=C(C=CO)CF | -4.5 | -3.4 | >99
- O=CCC(=O)CF: O=CCC(O)=CF | 9.2 | 9.1 | <1
- O=CCC(=O)CF: O=CC=C(O)CF | -3.8 | -2.5 | 98
- O=CCC(=O)CO: OC=CC(O)=CO | 13.4 | 13.9 | <1
- O=CCC(=O)CO: O=C(C=CO)CO | -4.8 | -3.5 | >99
- O=CCC(=O)CO: O=CCC(O)C=O | 2.0 | 2.6 | 1
- O=CCC(=O)CO: O=CCC(O)=CO | 6.1 | 7.0 | <1
- O=CCC(=O)Cl: O=CC=C(O)Cl | 3.3 | 5.3 | <1
- O=CCC(=O)Cl: O=C(Cl)C=CO | -3.9 | -2.2 | 98